Calculated enthalpies of isomers (gas phase, 298.15 K, from a machine-learned potential, ±0.012 eV)

**C13H14N6O4S**

isomer	relative enthalpy (eV)
CC[C@]1(C(=O)O)N[C@H]2Sc3cc(OCc4nnc[nH]4)nnc3[C@@H]2O1	0.794
CC[C@]1(C(=O)O)N[C@@H]2Sc3cc(OCc4nnc[nH]4)nnc3[C@H]2O1	0.733
CC[C@]1(C(=O)O)N[C@@H]2Sc3cc(OCc4nnc[nH]4)nnc3[C@@H]2O1	0.017
CC[C@]1(C(=O)O)N[C@H]2Sc3cc(OCc4nnc[nH]4)nnc3[C@H]2O1	0.000

**C12H19N3O2Si**

isomer	relative enthalpy (eV)
C[Si](C)(C)NN/C=C(/CC(=O)O)c1cccnc1	0.098
C[Si](C)(C)NN/C=C(\CC(=O)O)c1cccnc1	0.000

**C6H6N8O3**

isomer	relative enthalpy (eV)
C=CN(C#N)N/C(=N/OC(=O)O)c1nn[nH]n1	0.103
C=CN(C#N)N/C(=N\OC(=O)O)c1nn[nH]n1	0.000